Reaction thermochemistry, computed (isolated molecules, 298.15 K, ±3 kJ/mol):

| reaction | type | reaction enthalpy (kJ/mol) |
| --- | --- | --- |
| NCc1ncnc(N)c1[N+](=O)[O-] + water, O = NCc1cc(N)ncn1 + nitric acid, O[N+](=O)[O-] | reverse of the nitration of the aromatic ring with nitric acid | 111.6 |
| NCc1ncnc(N)c1Cl + hydrogen chloride, Cl = NCc1cc(N)ncn1 + chlorine, ClCl | reverse of the chlorination of the aromatic ring | 122.0 |
| NCc1cc(N)nc([N+](=O)[O-])n1 + water, O = NCc1cc(N)ncn1 + nitric acid, O[N+](=O)[O-] | reverse of the nitration of the aromatic ring with nitric acid | 113.5 |
| SC1CCC2(Cl)CCCC12 + hydrogen chloride, Cl = SC1CCC2CCCC12 + chlorine, ClCl | reverse of the chlorination of a saturated carbon | 138.3 |
| SC1(Cl)CCC2CCCC21 + hydrogen chloride, Cl = SC1CCC2CCCC12 + chlorine, ClCl | reverse of the chlorination of a saturated carbon | 124.6 |
| N#Cc1onc(S)c1Cl + hydrogen chloride, Cl = N#Cc1cc(S)no1 + chlorine, ClCl | reverse of the chlorination of the aromatic ring | 98.7 |
| hydrogen cyanide, C#N + Cc1cc(S)no1 = N#Cc1cc(S)no1 + methane, C | reverse of the exchange of groups with methane | 3.4 |
| N#Cc1onc(S)c1[N+](=O)[O-] + water, O = N#Cc1cc(S)no1 + nitric acid, O[N+](=O)[O-] | reverse of the nitration of the aromatic ring with nitric acid | 81.2 |
| NC(=O)c1cc(S)no1 = N#Cc1cc(S)no1 + water, O | reverse of the addition of water to the C≡N bond | 100.6 |
| COCC1CC(C(F)F)C1O = COCC1C=C(C(F)F)C1 + water, O | reverse of the addition of water to the C=C bond | 75.2 |
| COCC1CC(Cl)(C(F)F)C1 = COCC1C=C(C(F)F)C1 + hydrogen chloride, Cl | reverse of the addition of hydrogen chloride to the C=C bond | 87.9 |
| COC(Cl)C1C=C(C(F)F)C1 + hydrogen chloride, Cl = COCC1C=C(C(F)F)C1 + chlorine, ClCl | reverse of the chlorination of a saturated carbon | 146.6 |
| COCC1CC(C(F)F)C1Br = COCC1C=C(C(F)F)C1 + hydrogen bromide, Br | reverse of the addition of hydrogen bromide to the C=C bond | 101.8 |
| C#CCCCC(Cl)c1cc(Cl)co1 + hydrogen chloride, Cl = C#CCCCC(Cl)c1ccco1 + chlorine, ClCl | reverse of the chlorination of the aromatic ring | 108.1 |
| C#CCCC=Cc1ccco1 + hydrogen chloride, Cl = C#CCCCC(Cl)c1ccco1 | reverse of the loss of hydrogen chloride | -45.1 |
| propyne, C#CC + CCCC(Cl)c1ccco1 = C#CCCCC(Cl)c1ccco1 + methane, C | reverse of the exchange of groups with methane | -10.4 |
| C#CCCCC(Cl)c1occc1[N+](=O)[O-] + water, O = C#CCCCC(Cl)c1ccco1 + nitric acid, O[N+](=O)[O-] | reverse of the nitration of the aromatic ring with nitric acid | 112.7 |
| COc1ccc(CN=C=O)cc1 + nitrogen, N#N = COc1ccc(CC(=O)N=[N+]=[N-])cc1 | reverse of the rearrangement of the acyl azide to the isocyanate | 224.9 |
| CC(=O)N=[N+]=[N-] + COc1ccc(C)cc1 = COc1ccc(CC(=O)N=[N+]=[N-])cc1 + methane, C | reverse of the exchange of groups with methane | -8.2 |
| COc1ccc(CC(=O)n2ccnn2)cc1 = COc1ccc(CC(=O)N=[N+]=[N-])cc1 + acetylene, C#C | reverse of the addition of acetylene to the azide | 254.9 |
| COc1ccc(CC(N)=O)cc1 + nitrogen, N#N = COc1ccc(CC(=O)N=[N+]=[N-])cc1 + hydrogen, [H][H] | reverse of the reduction of the azide with hydrogen | 352.0 |